## Conformers, calculated (isolated molecules, atoms numbered as in the SMILES, hydrogens last, from a machine-learned potential, ±0.1 kcal/mol)

### C[C@H]1CCC[C@@H]2[C@H](CN)[C@@H]3CNC[C@H]3[C@H]2C1

conformer	shape	relative energy (kcal/mol)
1	C6-C7-C8-N9 170°; C7-C8-N9-H31 54°	0.00
2	C6-C7-C8-N9 177°; C7-C8-N9-H31 -60°	0.01
3	C6-C7-C8-N9 90°; C7-C8-N9-H31 175°	0.17
4	C6-C7-C8-N9 86°; C7-C8-N9-H31 61°	0.30
5	C6-C7-C8-N9 -55°; C7-C8-N9-H31 -79°	1.13

### CC(=O)CCNC(=O)CN(C)C

conformer	shape	relative energy (kcal/mol)
1	C1-C2-C4-C5 175°; C2-C4-C5-N6 -64°; C4-C5-N6-C7 -76°; C5-N6-C7-O8 -5°; N6-C7-C9-N10 -27°	0.00
2	C1-C2-C4-C5 175°; C2-C4-C5-N6 -65°; C4-C5-N6-C7 -82°; C5-N6-C7-O8 -3°; N6-C7-C9-N10 21°	0.41
3	C1-C2-C4-C5 77°; C2-C4-C5-N6 58°; C4-C5-N6-C7 -93°; C5-N6-C7-O8 -6°; N6-C7-C9-N10 -24°	0.50
4	C1-C2-C4-C5 -169°; C2-C4-C5-N6 -179°; C4-C5-N6-C7 -73°; C5-N6-C7-O8 2°; N6-C7-C9-N10 25°	1.97

### C=CCC(=C)/C=C/[SiH3]

conformer	shape	relative energy (kcal/mol)
1	C1-C2-C3-C4 -117°; C2-C3-C4-C5 9°; C3-C4-C6-C7 -1°	0.00
2	C1-C2-C3-C4 7°; C2-C3-C4-C5 -104°; C3-C4-C6-C7 -3°	0.27
3	C1-C2-C3-C4 -129°; C2-C3-C4-C5 -106°; C3-C4-C6-C7 1°	0.28
4	C1-C2-C3-C4 123°; C2-C3-C4-C5 -104°; C3-C4-C6-C7 3°	0.48
5	C1-C2-C3-C4 -118°; C2-C3-C4-C5 -119°; C3-C4-C6-C7 -148°	2.59

### C[SiH2]NC(C)=O

conformer	shape	relative energy (kcal/mol)
1	C1-Si2-N3-C4 -64°; Si2-N3-C4-C5 -178°	0.00
2	C1-Si2-N3-C4 179°; Si2-N3-C4-C5 179°	1.08
3	C1-Si2-N3-C4 179°; Si2-N3-C4-C5 1°	2.23
4	C1-Si2-N3-C4 -75°; Si2-N3-C4-C5 -4°	2.43

### CC(C)c1oc(Br)cc1CN

conformer	shape	relative energy (kcal/mol)
1	C1-C2-C4-O5 -61°; C8-C9-C10-N11 53°; C9-C10-N11-H22 63°	0.00
2	C1-C2-C4-O5 -65°; C8-C9-C10-N11 71°; C9-C10-N11-H22 -61°	0.13
3	C1-C2-C4-O5 -109°; C8-C9-C10-N11 -79°; C9-C10-N11-H22 -55°	1.47
4	C1-C2-C4-O5 -108°; C8-C9-C10-N11 -87°; C9-C10-N11-H22 52°	2.17

### C=C(C)C[C@H](C#N)OC(C)=O

conformer	shape	relative energy (kcal/mol)
1	C1-C2-C4-C5 -107°; C2-C4-C5-C6 -177°; C4-C5-O8-C9 -104°; C5-O8-C9-C10 176°	0.00
2	C1-C2-C4-C5 -116°; C2-C4-C5-C6 -176°; C4-C5-O8-C9 -145°; C5-O8-C9-C10 180°	0.90
3	C1-C2-C4-C5 105°; C2-C4-C5-C6 -68°; C4-C5-O8-C9 -87°; C5-O8-C9-C10 -180°	0.97
4	C1-C2-C4-C5 116°; C2-C4-C5-C6 81°; C4-C5-O8-C9 -74°; C5-O8-C9-C10 176°	1.04
5	C1-C2-C4-C5 11°; C2-C4-C5-C6 -172°; C4-C5-O8-C9 -137°; C5-O8-C9-C10 -180°	1.24